Electron affinities of radicals, computed (isolated molecules, 298.15 K, from a machine-learned potential, ±2 kJ/mol)

| radical | anion | electron affinity (kJ/mol) |
| --- | --- | --- |
| [CH2]C(=O)OC1CCC(O)C1 | [CH2-]C(=O)OC1CCC(O)C1 | 209.8 |
| CC(=O)OC1CCC([O])C1 | CC(=O)OC1CCC([O-])C1 | 205.0 |
| [CH2]C(=O)NCNC(=O)OCCO | [CH2-]C(=O)NCNC(=O)OCCO | 213.2 |
| CC(=O)[N]CNC(=O)OCCO | CC(=O)[N-]CNC(=O)OCCO | 331.9 |
| CC(=O)NC[N]C(=O)OCCO | CC(=O)NC[N-]C(=O)OCCO | 303.7 |
| CC(=O)NCNC(=O)OCC[O] | CC(=O)NCNC(=O)OCC[O-] | 214.3 |
| C=Cc1cc([S])cc(CO)n1 | C=Cc1cc([S-])cc(CO)n1 | 300.6 |
| C=Cc1cc(S)cc(C[O])n1 | C=Cc1cc(S)cc(C[O-])n1 | 227.7 |
| C[C](N=[N+]=[N-])C(N)=O | C[C-](N=[N+]=[N-])C(N)=O | 144.9 |
| CC(N=[N+]=[N-])C([NH])=O | CC(N=[N+]=[N-])C([NH-])=O | 320.5 |